Bond lengths and angles of CC(=O)C=N, computed (isolated molecules, atoms numbered as in the SMILES, hydrogens last)

bond: length (Å)
- C1-C2: 1.499
- C2=O3: 1.213
- C2-C4: 1.501
- C4=N5: 1.272
- C1-H6: 1.089
- C1-H7: 1.089
- C1-H8: 1.085
- C4-H9: 1.091
- N5-H10: 1.018

angle: value (degrees)
- C1-C2-O3: 123.7
- C1-C2-C4: 118.0
- O3-C2-C4: 118.3
- C2-C4-N5: 120.2